Bond dissociation enthalpy by substituent, computed (gas phase, 298.15 K, machine-learned potential, ±0.6 kcal/mol)

{"substituent": "isopropyl", "molecule": "C=CC1CCN(C(C)C)C(=O)C1", "product": "C=CC1[CH]CN(C(C)C)C(=O)C1 + [H]", "bond_dissociation_enthalpy_kcal_per_mol": 100.0}
{"substituent": "acetamido", "molecule": "C=CC1CCN(NC(C)=O)C(=O)C1", "product": "C=CC1[CH]CN(NC(C)=O)C(=O)C1 + [H]", "bond_dissociation_enthalpy_kcal_per_mol": 100.1}
{"substituent": "amino", "molecule": "C=CC1CCN(N)C(=O)C1", "product": "C=CC1[CH]CN(N)C(=O)C1 + [H]", "bond_dissociation_enthalpy_kcal_per_mol": 100.3}
{"substituent": "acetoxy", "molecule": "C=CC1CCN(OC(C)=O)C(=O)C1", "product": "C=CC1[CH]CN(OC(C)=O)C(=O)C1 + [H]", "bond_dissociation_enthalpy_kcal_per_mol": 100.7}
{"substituent": "nitro", "molecule": "C=CC1CCN([N+](=O)[O-])C(=O)C1", "product": "C=CC1[CH]CN([N+](=O)[O-])C(=O)C1 + [H]", "bond_dissociation_enthalpy_kcal_per_mol": 101.4}